## Enthalpies of isomers of C14H22FNO3S, computed (gas phase, 298.15 K, ±0.9 kcal/mol)

isomer	enthalpy above the lowest of these (kcal/mol)
O=C(OC1(O)CCCCCC1)[C@@]12CCN[C@]1(F)CCS2	0.0
CC(=O)[C@@]1(OC(=O)[C@H]2[C@@H](S)[C@]2(F)C(C)(C)C)CCNC1	37.3
CC(C)(C)[C@@H]1CCC[C@@H](CC(=O)[C@H]2O[C@@]2(F)/C=N/O)S1	76.7